**Computed geometry (isolated molecules, Å, at the energy minimum)**

19
C6H7N3O3
C 0.4144 -0.3157 1.8381
H 0.2139 -1.3259 4.2337
C 0.4135 -0.1153 -3.0229
H -2.0377 1.2462 -1.6754
N 0.5789 -0.3127 -0.5941
C -0.1141 0.0426 0.5093
N -1.2231 0.6972 0.2120
H 1.4516 -0.8161 -0.6281
N -0.3388 0.3391 -4.0531
C -1.2342 0.7593 -1.1490
O -0.3671 0.0889 2.8298
C -0.1200 0.1351 -1.6730
H 1.0906 0.2127 4.3039
O 1.4684 -0.7074 -3.1730
H -1.1729 0.8724 -3.9053
H -0.6170 0.1409 4.8257
H 0.0172 0.2232 -4.9834
O 1.4553 -0.9165 1.9695
C 0.1211 -0.2479 4.1352

Structure: COC(=O)c1ncc(C(N)=O)[nH]1

40
C15H20N2O2S
H 1.9871 -1.1535 0.4341
C 0.6950 -3.5587 0.8761
C -0.7073 -3.6909 2.8219
H 2.4263 2.8056 -2.5633
C -0.4755 4.1024 -2.3624
C -1.4944 5.1290 -2.6787
H -0.7518 -4.1816 3.7945
H -0.6273 0.4480 0.2177
N -1.2925 -4.5488 1.7729
S -0.9203 2.8168 -1.3004
C -2.0068 7.0642 -3.8470
H -2.2811 7.6164 -2.9519
H -2.1162 -4.1116 1.3900
C 0.4113 0.1918 0.0166
C 1.3622 -2.1454 2.9174
H 1.6797 -3.7958 0.4660
H -1.2551 -2.7493 2.9064
C 1.3956 2.9837 -2.2976
H 1.3457 -0.0202 2.5536
H 0.2405 -5.6683 0.8629
H 2.1708 0.7151 -0.9948
C 0.1713 -2.2809 0.2254
H -1.5127 7.7103 -4.5623
H -2.8981 6.6170 -4.2787
H 1.3482 -4.2804 2.7757
H -0.7582 -4.7526 -0.2651
C 1.1354 0.9717 -0.7956
H -0.2415 -0.7594 2.4707
H 1.2096 -2.0635 3.9959
H 2.4435 -2.1810 2.7594
O -2.6045 5.1065 -2.2026
C 0.7508 -3.4439 2.4039
C 0.9286 -1.0351 0.6929
H -0.8894 -2.1521 0.4702
C 0.8119 -0.9092 2.2142
N 0.7492 4.0707 -2.8062
O -1.0466 6.0493 -3.5266
C -0.2826 -4.7207 0.7153
H 0.2338 -2.3701 -0.8610
C 0.6653 2.1741 -1.4591

Structure: COC(=O)c1ncc(/C=C/[C@H]2CC[C@H]3CNC[C@H]3C2)s1

40
C15H20N2O2S
C 0.0410 -4.8959 0.3698
C -0.9984 -1.1882 0.2170
H 1.1865 1.3188 -1.3323
H 0.3483 -9.2368 0.3931
C -0.7599 -2.6195 0.2601
C -0.4615 3.9686 0.0597
C -0.2216 5.4539 -0.1798
H -0.0835 1.4457 2.3474
C 0.3490 4.2122 -2.1519
S 0.7887 -3.3422 0.4395
H 0.6015 5.7983 0.4530
H -1.1750 3.5104 2.0469
H -1.4724 3.7194 -0.2839
H 1.2122 4.1802 -2.8168
O 0.2232 -7.2283 0.3925
C -0.3355 1.2287 0.2085
H 1.5455 -8.4321 1.4485
H 0.9886 -0.5235 0.3503
N -1.2541 -4.8940 0.2259
C 0.5175 3.3347 -0.9210
H -1.4212 1.3650 0.1945
H -2.0410 -0.9004 0.1300
C 1.0358 -8.4051 0.4890
H -0.4326 1.6572 -1.9096
C -1.7089 -3.6105 0.1650
H -1.0904 6.0724 0.0452
H -2.7661 -3.4265 0.0471
O 2.1032 -6.0124 0.6259
N 0.1638 5.5692 -1.6016
H 1.3097 1.9187 1.3977
H -0.5344 6.0742 -2.1234
H 1.5257 3.4921 -0.5223
C 0.2586 1.8389 -1.0835
C 0.9070 -6.0918 0.4781
C -0.0582 -0.2367 0.2703
C -0.2512 3.4303 1.4721
H -0.5262 3.8724 -2.7174
C 0.2178 1.9629 1.4363
H 1.7737 -8.4181 -0.3086
H 0.4949 4.0381 1.9886

Structure: COC(=O)c1ncc(/C=C/[C@H]2CC[C@H]3CNC[C@@H]3C2)s1

33
C10H13N7O3
N 1.5254 0.6922 -0.0546
H 2.6920 -3.2181 0.8452
H 2.7714 2.0052 0.9649
H 2.3422 -1.5497 1.3041
H -1.4938 -2.7441 -0.3358
O -2.8773 2.3498 1.2973
H 1.3519 2.7884 0.2314
H -5.4078 1.9041 1.6818
C 1.1680 -2.2946 -0.3521
N -2.2947 -0.8883 0.0610
H -6.2324 1.3276 0.2050
H -5.1846 2.7744 0.1558
H 4.6841 1.1301 -2.9587
H 0.3871 -2.3664 2.2028
C -1.9713 0.3745 0.2997
N 3.4954 1.1842 -1.2861
H 1.1546 1.7890 1.6732
N 3.8210 0.8456 -2.5286
C 1.7125 1.9014 0.7507
N -0.7527 0.9085 0.2582
C 0.2534 0.0968 -0.0415
C 0.0659 -1.2840 -0.2389
C -5.3401 1.7959 0.6027
C 2.3002 0.6083 -1.1882
H 0.7329 -3.2500 -0.6476
C 1.8935 -2.4912 0.9767
C -1.2586 -1.6969 -0.1881
N 1.9339 -0.0335 -2.3261
O -4.2626 0.9180 0.2587
H 1.8835 -2.0118 -1.1213
N 2.9295 0.1261 -3.1644
O 1.0477 -3.0257 1.9806
C -3.0703 1.3345 0.6822

Structure: COC(=O)c1ncc(CCO)c(N(C)c2nn[nH]n2)n1

33
C11H9F3N6O4
C -2.1438 0.6249 -0.0672
H -2.8264 3.8328 3.7813
F -3.1601 0.5726 0.7995
N 1.3722 -1.3814 -3.6899
C 2.4701 -0.7739 -0.2428
H 1.4205 -3.7954 -2.9356
F -2.2857 -0.3896 -0.9121
H -0.1080 -3.0615 -2.5013
N 2.0014 0.4739 -2.6364
F -2.2616 1.7540 -0.7664
O 1.3529 -0.2943 -4.5194
H 2.5037 0.2104 2.3367
O -2.0945 2.8336 2.1139
H 3.1358 -0.0039 -0.6248
O -2.0298 1.3640 3.8217
C 1.3495 -0.1365 0.5414
C -3.1527 3.5285 2.7912
H 3.0307 -1.4433 0.4029
C -1.6582 1.7438 2.7471
N 0.1657 -0.0304 -0.0439
C -0.6015 1.0522 1.9318
C 1.7613 -0.8875 -2.5483
N 0.5836 0.9193 2.5349
H -3.3735 4.3892 2.1722
C 1.5473 0.3284 1.8433
O 1.5162 -3.1824 0.1141
C 1.4187 -2.8048 -1.0312
N 1.9687 -1.5530 -1.3641
H -4.0206 2.8802 2.8783
N 1.7549 0.8148 -3.8195
C -0.8079 0.5554 0.6478
H 0.4239 -4.5355 -1.6519
C 0.7473 -3.6046 -2.1035

Structure: COC(=O)c1ncc(CN(C(C)=O)c2nnon2)nc1C(F)(F)F

36
C12H15ClN4O3S
S -2.6507 -0.2740 -1.8779
H 1.0431 1.2977 -3.9343
C -0.4552 1.4348 -1.2140
C 2.8480 -1.6537 -0.4526
H 2.7953 -2.5611 -1.0428
C -0.0186 -0.2524 -2.8853
O -2.8473 2.1348 0.2620
H 1.0357 2.7455 -2.1103
H -1.4735 1.3147 -3.1053
C -1.3450 -1.0942 4.1188
C 0.9502 1.7061 -1.7974
O 2.4200 0.2484 1.3142
C -0.1528 -1.8095 4.1889
C 1.6428 -0.6670 1.2654
H -2.6673 1.2630 2.0593
H -0.9936 2.3561 -1.0112
C -1.0459 0.7324 1.0043
H 3.7807 -1.6068 0.1030
N -1.6256 -0.2839 3.1200
N -0.3090 0.6064 -0.0306
O 1.7365 -1.7159 0.4486
C 1.1324 0.7471 -2.9972
H 2.7634 -0.7743 -1.0863
H -0.2836 -0.7267 -3.8280
C 0.5084 -0.8406 2.2361
H 0.2143 -1.0317 -2.1567
H 0.0504 -2.4829 5.0087
C -0.7056 -0.1515 2.1588
N -2.0870 1.5824 1.2957
H 2.1078 0.2641 -3.0042
C -1.1424 0.6167 -2.3320
H -3.1038 1.3855 -0.3074
N 0.7697 -1.6746 3.2439
H 1.6916 1.5352 -1.0191
Cl -2.5161 -1.2646 5.3697
H -2.0670 -1.1055 -1.0046

Structure: COC(=O)c1ncc(Cl)nc1/C(=N/[C@H]1CCC[C@H]1S)NO